Calculated positions (Å), a relaxed molecule. Atoms in the order of the SMILES, hydrogens last

CS/C=C\[C@@H](O)c1ccc(C)cc1:

atom  x (Å)   y (Å)   z (Å)
C1    -2.648  -1.950  -3.563
S2    -1.858  -1.459  -2.020
C3    -0.437  -0.668  -2.667
C4    0.735   -0.591  -2.029
C5    1.029   -1.217  -0.702
O6    2.386   -1.644  -0.758
C7    0.786   -0.242  0.430
C8    -0.404  -0.284  1.149
C9    -0.650  0.634   2.163
C10   0.287   1.613   2.488
C11   0.032   2.584   3.605
C12   1.480   1.647   1.765
C13   1.729   0.735   0.748
H14   -3.596  -2.413  -3.297
H15   -2.843  -1.078  -4.184
H16   -2.035  -2.666  -4.102
H17   -0.576  -0.173  -3.620
H18   1.542   -0.020  -2.470
H19   0.361   -2.075  -0.566
H20   2.625   -1.964  0.115
H21   -1.148  -1.036  0.912
H22   -1.583  0.590   2.710
H23   -1.034  2.748   3.745
H24   0.503   3.545   3.404
H25   0.436   2.210   4.547
H26   2.221   2.400   2.000
H27   2.659   0.774   0.195

Angles: C1–S2–C3 99°, S2–C3–C4 124°, C3–C4–C5 125°, C4–C5–O6 106°, C4–C5–C7 111°, O6–C5–C7 112°, C5–C7–C8 120°, C5–C7–C13 121°, C8–C7–C13 119°, C7–C8–C9 121°, C8–C9–C10 121°, C9–C10–C11 121°, C9–C10–C12 118°, C11–C10–C12 121°, C10–C12–C13 121°, C7–C13–C12 120°

C5 [C@@H]: H19, O6, C7 clockwise seen from C4
C3=C4 Z: S2 and C5 on the same side